Bonds broken and formed (computed, gas phase, 298.15 K, bond dissociation enthalpies in kcal/mol, machine-learned potential, ±0.6 kcal/mol):

CSc1ccc2c(C(N)=O)c[nH]c2c1 + [H][H] → NC(=O)c1c[nH]c2cc(S)ccc12 + C; broken S-C in CSc1ccc2c(C(N)=O)c[nH]c2c1 64.9, H-H in [H][H] 104.1; formed S-H in NC(=O)c1c[nH]c2cc(S)ccc12 78.3, C-H in C 104.7; ΔH 169.0 - 183.0 = -14.0 kcal/mol

NC(=O)C1CC(=O)N(C(F)(F)F)C1 + O → O=C1CC(O)CN1C(F)(F)F + NC=O; broken C-C in NC(=O)C1CC(=O)N(C(F)(F)F)C1 84.7, O-H in O 118.6; formed C-O in O=C1CC(O)CN1C(F)(F)F 93.7, C-H in NC=O 93.8; ΔH 203.3 - 187.5 = 15.8 kcal/mol

CS(=O)C1CCCC1=O + N → CS(N)=O + O=C1CCCC1; broken S-C in CS(=O)C1CCCC1=O 46.1, N-H in N 107.2; formed S-N in CS(N)=O 59.2, C-H in O=C1CCCC1 91.8; ΔH 153.3 - 151.0 = 2.3 kcal/mol

Cc1ccc(-c2ncccc2C(=O)O)cc1 + S → O=C(O)S + Cc1ccc(-c2ccccn2)cc1; broken C-C in Cc1ccc(-c2ncccc2C(=O)O)cc1 100.0, S-H in S 90.9; formed C-S in O=C(O)S 78.1, C-H in Cc1ccc(-c2ccccn2)cc1 111.5; ΔH 190.9 - 189.6 = 1.3 kcal/mol